Computed bonds broken and formed (gas phase, 298.15 K, bond dissociation enthalpies in kcal/mol, ±0.5 kcal/mol)

O=COCC1CCC1 + chloromethane (CCl) → CC(=O)OCC1CCC1 + hydrogen chloride (Cl)
Broken: C-H in O=COCC1CCC1 98.8, C-Cl in chloromethane (CCl) 83.6
Formed: C-C in CC(=O)OCC1CCC1 93.9, H-Cl in hydrogen chloride (Cl) 103.0
ΔH = 182.4 - 196.9 = -14.5 kcal/mol